# Car of single atoms of O and P, P14O12, computed

Start (Å):
O (-5.36, 0.01, -0.04); P (-3.74, -0.05, 0.12); P (-2.13, 0.08, 0.03); P (-0.61, 0.06, -0.01); O (0.94, 0.06, 0.11); O (2.43, 0.06, 0.01); O (4.03, 0.02, -0.00); O (5.24, 0.29, -0.01); P (5.24, 1.92, 0.01); O (3.98, 2.07, -0.01); P (2.53, 2.35, 0.05); O (1.71, 3.65, 0.05); P (0.56, 4.28, -0.09); O (-0.96, 4.19, -0.04); P (-2.31, 3.92, 0.06); O (-3.01, 2.45, 0.06); P (-4.31, 2.20, 0.03); P (-5.24, 1.58, -0.07); O (-1.74, -1.60, -0.11); P (-4.69, -1.65, -0.02); O (-4.04, -2.96, 0.05); P (-2.41, -2.93, -0.01); O (4.71, -1.62, 0.07); P (1.63, -1.64, -0.07); P (2.30, -2.88, -0.10); P (3.98, -2.87, 0.02)

Relaxed: P14O12
Energy released: 2719 kcal/mol, ±2%

Heated to 2200 K, 1.5 ps at each temperature: 2 P7O6

# Snake of single atoms of H and Li, H6Li6

Start (Å):
H (-0.03, 0.02, -0.01); Li (0.82, 1.24, -0.03); H (1.86, 1.82, -0.03); Li (2.86, 1.04, 0.05); H (3.81, -0.24, 0.01); Li (4.52, -1.46, 0.01); H (5.82, -1.94, -0.04); Li (6.69, -0.80, 0.02); H (7.50, 0.46, 0.00); Li (8.43, 1.47, -0.00); H (9.65, 1.82, -0.00); Li (10.58, 0.62, 0.03)

Relaxed: H6Li6
Energy released: 147 kcal/mol, ±2%

Heated to 2200 K, 1.5 ps at each temperature: H5Li5 and HLi

# Snake of single atoms of Mg, Mg12

Start (Å):
Mg (0.01, -0.08, 0.05); Mg (0.91, 1.56, -0.06); Mg (2.55, 2.43, -0.06); Mg (4.03, 1.29, -0.04); Mg (4.96, -0.25, -0.00); Mg (6.09, -1.80, 0.02); Mg (7.63, -2.52, -0.01); Mg (9.04, -1.12, 0.01); Mg (9.94, 0.66, 0.05); Mg (11.25, 2.08, 0.08); Mg (12.77, 2.41, -0.02); Mg (14.10, 0.92, 0.00)

Relaxed: Mg12
Energy released: 42.0 eV, ±2%

Heated to 2200 K, 1.5 ps at each temperature: 12 Mg

# Star of single atoms of C, C21

Start (Å):
C (0.05, 4.97, -0.12); C (-0.38, 3.68, 0.08); C (-0.94, 2.26, 0.04); C (-1.34, 0.87, 0.14); C (-1.69, -0.46, -0.02); C (-2.21, -1.85, 0.09); C (-2.61, -3.20, -0.00); C (-1.22, -2.81, 0.02); C (-0.10, -2.08, 0.06); C (0.96, -1.21, -0.04); C (2.22, -0.31, -0.06); C (3.32, 0.64, -0.02); C (4.49, 1.45, -0.02); C (2.03, 1.46, -0.10); C (0.75, 1.57, -0.01); C (-2.14, 1.48, 0.00); C (-3.61, 1.61, -0.10); C (-3.38, 0.50, -0.03); C (1.16, -2.76, 0.03); C (2.47, -3.82, 0.08); C (2.19, -1.80, -0.06)

Relaxed: C21
Energy released: 3331 kJ/mol, ±2%

# Stick-man of single atoms of C, H and S, C6H6S7

Start (Å):
S (1.58, 0.14, 0.07); C (-0.75, 1.26, -0.10); S (-1.53, 0.13, 0.02); H (-0.66, -1.18, 0.02); C (0.72, -1.21, -0.01); S (0.03, -2.93, -0.04); H (0.08, -4.41, -0.00); C (-0.08, -5.97, -0.02); S (-3.52, -0.29, -0.02); H (-2.32, -1.13, 0.03); C (1.00, -2.40, 0.12); S (2.21, -1.75, 0.08); H (3.36, -1.10, 0.06); C (-2.48, -10.01, -0.02); S (-1.80, -8.77, 0.07); H (-1.09, -7.64, -0.04); C (1.13, -7.62, 0.00); S (1.79, -8.81, -0.05); H (2.45, -9.77, -0.08)

Relaxed: C2H3S3, C2H2S, 2 CS and HS
Energy released: 1176 kcal/mol, ±2%

# Tree of single atoms of N, N12

Start (Å):
N (0.01, 0.00, 0.00); N (-0.09, 1.28, -0.01); N (0.04, 2.48, -0.02); N (0.02, 3.75, -0.05); N (0.09, 5.06, -0.06); N (-0.04, 6.23, 0.03); N (-2.63, 2.75, 0.01); N (-1.41, 2.25, -0.01); N (1.31, 2.27, -0.02); N (2.65, 2.61, -0.04); N (-1.82, 4.90, 0.01); N (1.80, 4.92, 0.04)

Relaxed: 2 N3, 2 N2 and 2 N
Energy released: 2308 kJ/mol, ±2%

Relaxed positions (Å):
N -0.90 -1.76 0.00
N 0.04 -1.20 0.02
N 0.32 2.07 -0.01
N 0.55 5.28 -0.13
N 0.48 6.46 -0.05
N 0.41 7.63 0.03
N -3.13 2.18 0.01
N -2.93 1.10 -0.01
N 1.44 2.43 -0.06
N 2.56 2.80 -0.11
N -2.60 5.59 0.08
N 3.69 5.92 0.10

Heated to 2200 K, 1.5 ps at each temperature: 5 N2 (nitrogen) and 2 N